Enthalpies of isomers of C5H8O2, calculated (isolated molecules, 298.15 K, ±0.7 kJ/mol)

{"isomer": "O[C@H]1O[C@H]1C1CC1", "delta_h_relative_to_the_lowest_isomer_listed_kj_per_mol": 0.0}
{"isomer": "O[C@H]1O[C@@H]1C1CC1", "delta_h_relative_to_the_lowest_isomer_listed_kj_per_mol": 1.1}